# Heats of reaction (computed, isolated molecules, 298.15 K, from a machine-learned potential, ±0.9 kcal/mol)

reaction                                                                 type                                             ΔH (kcal/mol)
NC(=O)c1nccnn1 + O[N+](=O)[O-] ⇌ NC(=O)c1nncc([N+](=O)[O-])n1 + O        nitration of the aromatic ring with nitric acid  -22.9
NC(=O)c1ncncc1C(O)c1ccc2onnc2c1 + C ⇌ Cc1ncncc1C(O)c1ccc2onnc2c1 + NC=O  exchange of groups with methane                  11.0